Calculated positions (Å), relaxed molecules. Atoms in no particular order

27
C7H17NSSi
H -2.276 -0.947 0.055
H -1.471 1.208 -2.703
C 1.595 0.001 0.787
H -1.599 3.149 1.041
H -0.631 -1.597 1.903
H 3.718 -1.428 0.679
H -0.594 3.623 -0.328
H -2.294 3.223 -0.578
N 1.709 -1.232 0.165
Si -0.938 1.166 -0.292
C -1.398 2.957 -0.015
H -2.651 0.278 1.262
C -2.412 0.123 0.208
H 3.037 -2.795 -0.201
S -0.286 -2.756 1.328
H 0.233 1.575 -2.427
H -0.326 -0.092 -2.385
H -3.283 0.434 -0.374
H 0.765 -2.803 -0.789
C 0.594 0.907 0.735
C 2.837 -2.053 0.572
C 0.522 -1.974 -0.128
H 0.825 1.783 1.336
C -0.591 0.931 -2.118
H 2.475 0.240 1.375
H 2.645 -2.574 1.515
H -0.207 -1.348 -0.626

Bonds of each atom but hydrogen, with their lengths:
C3: N9 1.386, C20 1.351, H25 1.085
N9: C3 1.386, C21 1.453, C22 1.430
Si10: C11 1.870, C13 1.874, C20 1.862, C24 1.873
C11: H4 1.092, H7 1.090, H8 1.091, Si10 1.870
C13: H1 1.089, Si10 1.874, H12 1.092, H18 1.093
S15: H5 1.339, C22 1.840
C20: C3 1.351, Si10 1.862, H23 1.087
C21: H6 1.085, N9 1.453, H14 1.090, H26 1.094
C22: N9 1.430, S15 1.840, H19 1.088, H27 1.082
C24: H2 1.092, Si10 1.873, H16 1.091, H17 1.090

Double bond: C3=C20

C3=C20 Z: N9 and Si10 on the same side

SMILES: CN(/C=C\[Si](C)(C)C)CS

Atoms in the order of the SMILES: C21, N9, C3, C20, Si10, C24, C13, C11, C22, S15

21
C9H9NO2
H -2.370 -2.696 -0.136
H -1.423 -1.352 1.734
C -0.673 1.225 -0.263
C -1.489 -2.066 -0.270
H -1.672 1.407 -0.635
N 3.522 3.600 -0.549
C 1.623 1.907 -0.050
H 0.137 3.023 -1.122
C 1.889 0.764 0.710
O -1.559 -1.629 -1.597
H -0.832 -1.015 -1.740
O -0.312 -2.798 -0.031
C -0.420 0.079 0.493
C 0.873 -0.140 0.973
H -0.273 -3.500 -0.685
C -1.514 -0.921 0.739
H 1.080 -1.031 1.547
H 2.888 0.594 1.085
H -2.486 -0.435 0.664
C 2.673 2.844 -0.325
C 0.338 2.138 -0.537

Bonds of each atom but hydrogen, with their lengths:
C3: H5 1.081, C13 1.396, C21 1.390
C4: H1 1.091, O10 1.399, O12 1.407, C16 1.526
N6: C20 1.159
C7: C9 1.398, C20 1.434, C21 1.393
C9: C7 1.398, C14 1.385, H18 1.081
O10: C4 1.399, H11 0.962
O12: C4 1.407, H15 0.960
C13: C3 1.396, C14 1.396, C16 1.502
C14: C9 1.385, C13 1.396, H17 1.080
C16: H2 1.088, C4 1.526, C13 1.502, H19 1.089
C20: N6 1.159, C7 1.434
C21: C3 1.390, C7 1.393, H8 1.080

Triple bond: N6#C20
Aromatic bonds: C3:C13, C3:C21, C7:C9, C7:C21, C9:C14, C13:C14

SMILES: N#Cc1ccc(CC(O)O)cc1

Atoms in the order of the SMILES: N6, C20, C7, C21, C3, C13, C16, C4, O12, O10, C14, C9